**Computed conformers of CC(=O)Nc1nc2c(F)ccnc2cc1CC(=O)O (isolated molecules, atoms numbered as in the SMILES, hydrogens last, ±0.1 kcal/mol)**

conformer,shape,ΔE (kcal/mol)
1,C1-C2-N4-C5 164°; C2-N4-C5-N6 -121°; C14-C15-C16-C17 57°; C15-C16-C17-O18 -103°; C16-C17-O19-H29 2°; hydrogen bond O19-H···O3 1.76 Å,0.00
2,C1-C2-N4-C5 -15°; C2-N4-C5-N6 -16°; C14-C15-C16-C17 -105°; C15-C16-C17-O18 -77°; C16-C17-O19-H29 -178°; hydrogen bond N4-H···O18 2.03 Å,0.00
3,C1-C2-N4-C5 172°; C2-N4-C5-N6 -123°; C14-C15-C16-C17 -126°; C15-C16-C17-O18 -136°; C16-C17-O19-H29 178°,0.89
4,C1-C2-N4-C5 -165°; C2-N4-C5-N6 125°; C14-C15-C16-C17 -74°; C15-C16-C17-O18 25°; C16-C17-O19-H29 -178°,0.92